Proton affinities (computed, isolated molecules, 298.15 K, ±0.019 eV):

**O=C(CO)OCCO**

{"ion_formed": "OCCOC(=[OH+])CO", "atom": "O", "proton_affinity_ev": 8.794}
{"ion_formed": "O=C(C[OH2+])OCCO", "atom": "O", "proton_affinity_ev": 8.333}
{"ion_formed": "O=C(CO)[OH+]CCO", "atom": "O", "proton_affinity_ev": 8.097}

**O=C(CO)OCCl**

{"ion_formed": "OCC(=[OH+])OCCl", "atom": "O", "proton_affinity_ev": 8.354}
{"ion_formed": "O=C(CO)[OH+]CCl", "atom": "O", "proton_affinity_ev": 7.568}

**O=C(CO)OCF**

{"ion_formed": "OCC(=[OH+])OCF", "atom": "O", "proton_affinity_ev": 8.309}
{"ion_formed": "O=C(CO)[OH+]CF", "atom": "O", "proton_affinity_ev": 7.526}

**O=C(CO)OCS**

{"ion_formed": "OCC(=[OH+])OCS", "atom": "O", "proton_affinity_ev": 8.557}
{"ion_formed": "O=C(CO)OC[SH2+]", "atom": "S", "proton_affinity_ev": 7.836}
{"ion_formed": "O=C(CO)[OH+]CS", "atom": "O", "proton_affinity_ev": 7.776}